# Computed geometry (gas phase, Å, at the energy minimum)

## CN(C)C[C@@H](F)C(=O)O, C5H10FNO2

19
C5H10FNO2
C -0.6173 -0.5434 -1.6181
H -0.0225 0.2290 -2.0995
H -0.5728 0.4537 1.5548
H -1.6788 -0.3089 -1.7644
F 0.3643 2.8004 0.7889
O 2.2568 -0.2035 0.5995
C -1.0682 -1.6971 0.4259
C 1.9916 1.0784 0.8749
O 2.7197 1.7756 1.5174
H 1.4499 -0.6050 0.1885
H -0.8782 -2.6367 -0.0883
C -0.4891 0.6377 0.4838
H -0.7739 -1.8041 1.4675
C 0.6871 1.5815 0.2528
N -0.2832 -0.6391 -0.2005
H -2.1437 -1.4856 0.3810
H 0.8647 1.7233 -0.8161
H -1.4085 1.1355 0.1547
H -0.3980 -1.4918 -2.1029

Rotational constants (GHz): 2.557, 1.082, 0.906

## CN(C)CCC(=O)O, C5H11NO2

19
C5H11NO2
C -0.9634 -1.4652 -0.0226
H 1.6677 1.0835 1.6402
H 0.3627 1.8834 -1.6050
H -1.9662 -1.8425 -0.2066
H -1.6913 0.5205 0.4251
C 0.5095 1.9439 -0.5288
H -0.2297 2.6394 -0.1103
O -0.2958 -3.3246 -1.3714
H -1.1826 0.2803 -1.2463
N 0.3941 0.6145 0.0560
C -0.0225 -2.2389 -0.9351
H -0.0549 1.3020 2.0128
H 0.6490 -0.3255 1.9188
C -0.9313 0.0472 -0.2109
H -0.7108 -1.7320 1.0053
H 1.5045 2.3390 -0.3352
C 0.6731 0.6715 1.4855
H 1.1423 -0.7530 -0.7696
O 1.1455 -1.6437 -1.2019

Rotational constants (GHz): 4.053, 1.177, 1.118

## COC(=O)[C@@H](CCCO)C(=O)O, C7H12O5

24
C7H12O5
H -1.4366 0.7058 -1.9454
C -2.6199 -0.6068 2.2161
C 0.2021 1.6525 -1.6215
O -0.8801 1.2981 -2.4604
H 0.0733 -1.1498 -1.7939
O 1.0756 0.9618 1.6671
H 2.1454 0.9718 -1.0352
H -2.6900 -0.8618 3.2663
H -2.8266 0.4482 2.0601
H 0.6013 2.5920 -2.0025
H 0.6377 -1.9826 0.5930
C 0.4903 -0.9429 0.2957
C 1.3082 0.6072 -1.6380
H 3.1077 -0.0479 1.8684
O -1.7748 -0.2485 -0.2367
O 2.5853 -0.6621 1.3365
H -0.1414 1.8357 -0.6005
C 1.3716 -0.0985 1.1867
O -1.2667 -0.9001 1.8416
H 1.7399 -1.4653 -1.3511
H 1.6739 0.5213 -2.6623
C -0.9663 -0.6337 0.5722
H -3.3103 -1.2022 1.6252
C 0.9006 -0.7921 -1.1813

Rotational constants (GHz): 1.032, 0.855, 0.566

## COC(=O)[C@@H](COC(C)=O)C(=O)O, C7H10O6

23
C7H10O6
H -0.5300 -2.6331 -1.1810
C -0.1198 2.4751 -0.6374
H -0.8764 -2.0195 -2.8175
C -1.2664 -2.1439 -1.8118
C -0.9533 1.2156 -0.3768
H 2.9055 -0.3489 1.1428
O 0.1351 -1.5464 1.1751
H -1.2167 1.7906 1.6667
O 0.5123 -0.2175 -1.6561
O 1.0189 2.3428 -1.3086
H 1.1330 1.4004 -1.5456
H 2.4575 -0.1696 2.8337
H 2.5228 -1.7973 2.0965
H -2.1978 -2.6960 -1.8220
O -1.5918 -0.8621 -1.2446
O 0.4438 0.6525 1.5410
C -0.5823 -0.0144 -1.1689
C 2.2780 -0.7539 1.9355
C 0.8477 -0.6368 1.5149
O -0.5005 3.5319 -0.2140
C -0.9009 0.9061 1.1230
H -1.5311 0.0526 1.3577
H -1.9880 1.4717 -0.6025

Rotational constants (GHz): 0.913, 0.767, 0.539